Calculated conformers (gas phase, atoms numbered as in the SMILES, hydrogens last, machine-learned potential, ±0.4 kJ/mol)

**CONC(=O)NCc1ccccc1**

| conformer | shape | relative energy (kJ/mol) |
| --- | --- | --- |
| 1 | C1-O2-N3-C4 122°; O2-N3-C4-O5 162°; N3-C4-N6-C7 176°; C4-N6-C7-C8 -90°; N6-C7-C8-C9 -108° | 0.0 |
| 2 | C1-O2-N3-C4 121°; O2-N3-C4-O5 162°; N3-C4-N6-C7 175°; C4-N6-C7-C8 -88°; N6-C7-C8-C9 -101° | 0.1 |
| 3 | C1-O2-N3-C4 -125°; O2-N3-C4-O5 -163°; N3-C4-N6-C7 169°; C4-N6-C7-C8 -93°; N6-C7-C8-C9 -110° | 1.0 |
| 4 | C1-O2-N3-C4 -122°; O2-N3-C4-O5 -162°; N3-C4-N6-C7 180°; C4-N6-C7-C8 -144°; N6-C7-C8-C9 -133° | 2.3 |
| 5 | C1-O2-N3-C4 122°; O2-N3-C4-O5 161°; N3-C4-N6-C7 177°; C4-N6-C7-C8 -177°; N6-C7-C8-C9 -91° | 4.0 |

**COC(=O)N1CC[C@H](N(C)C)CC1=O**

| conformer | shape | relative energy (kJ/mol) |
| --- | --- | --- |
| 1 | C1-O2-C3-O4 -5°; O2-C3-N5-C6 166°; C7-C8-N9-C10 -176° | 0.0 |
| 2 | C1-O2-C3-O4 -5°; O2-C3-N5-C6 166°; C7-C8-N9-C10 75° | 2.1 |
| 3 | C1-O2-C3-O4 1°; O2-C3-N5-C6 -176°; C7-C8-N9-C10 -75° | 2.9 |
| 4 | C1-O2-C3-O4 1°; O2-C3-N5-C6 -173°; C7-C8-N9-C10 65° | 3.7 |

**CP(C)c1cnc2c(C(=O)O[C@](C)(S)S(N)(=O)=O)[nH]cc2c1**

| conformer | shape | relative energy (kJ/mol) |
| --- | --- | --- |
| 1 | C1-P2-C4-C5 -53°; C7-C8-C9-O10 171°; C8-C9-O11-C12 170°; C9-O11-C12-C13 70°; O11-C12-S14-H33 62°; hydrogen bond N16-H···N6 2.09 Å | 0.0 |
| 2 | C1-P2-C4-C5 -173°; C7-C8-C9-O10 165°; C8-C9-O11-C12 146°; C9-O11-C12-C13 160°; O11-C12-S14-H33 167°; hydrogen bond N16-H···N6 1.99 Å | 17.5 |
| 3 | C1-P2-C4-C5 71°; C7-C8-C9-O10 176°; C8-C9-O11-C12 178°; C9-O11-C12-C13 -65°; O11-C12-S14-H33 -170°; hydrogen bond N16-H···O10 1.99 Å | 30.4 |
| 4 | C1-P2-C4-C5 -172°; C7-C8-C9-O10 174°; C8-C9-O11-C12 175°; C9-O11-C12-C13 -65°; O11-C12-S14-H33 30°; hydrogen bond N16-H···O10 2.02 Å | 32.7 |
| 5 | C1-P2-C4-C5 -50°; C7-C8-C9-O10 2°; C8-C9-O11-C12 -179°; C9-O11-C12-C13 -67°; O11-C12-S14-H33 -71°; hydrogen bond N16-H···O10 2.08 Å | 36.7 |

**O=C(O)C#CCCc1ccccc1**

| conformer | shape | relative energy (kJ/mol) |
| --- | --- | --- |
| 1 | O1-C2-O3-H14 0°; C5-C6-C7-C8 -65°; C6-C7-C8-C9 88° | 0.0 |
| 2 | O1-C2-O3-H14 0°; C5-C6-C7-C8 63°; C6-C7-C8-C9 86° | 0.1 |
| 3 | O1-C2-O3-H14 0°; C5-C6-C7-C8 -64°; C6-C7-C8-C9 -86° | 0.8 |
| 4 | O1-C2-O3-H14 0°; C5-C6-C7-C8 -180°; C6-C7-C8-C9 -88° | 1.5 |

**S/C=C/C=N\c1ccc(Cl)cc1**

| conformer | shape | relative energy (kJ/mol) |
| --- | --- | --- |
| 1 | H13-S1-C2-C3 0°; C2-C3-C4-N5 -180°; C4-N5-C6-C7 102° | 0.0 |
| 2 | H13-S1-C2-C3 1°; C2-C3-C4-N5 180°; C4-N5-C6-C7 -92° | 0.1 |
| 3 | H13-S1-C2-C3 -179°; C2-C3-C4-N5 -180°; C4-N5-C6-C7 -92° | 2.1 |

**S/C=C\C=N/c1ccc(Cl)cc1**

| conformer | shape | relative energy (kJ/mol) |
| --- | --- | --- |
| 1 | H13-S1-C2-C3 169°; C2-C3-C4-N5 173°; C4-N5-C6-C7 -64° | 0.0 |
| 2 | H13-S1-C2-C3 -180°; C2-C3-C4-N5 -180°; C4-N5-C6-C7 92° | 1.0 |
| 3 | H13-S1-C2-C3 0°; C2-C3-C4-N5 -180°; C4-N5-C6-C7 -86° | 3.9 |